**Calculated reaction energies (isolated molecules, 298.15 K, ±0.8 kcal/mol)**

reaction	type	heat of reaction (kcal/mol)	ΔG (kcal/mol)
CC(CCN(C)C)Cc1ccccc1 + C (methane) -> CC(C)Cc1ccccc1 + CCN(C)C	exchange of groups with methane	2.4	-0.9
CC(CCN(C)C)Cc1ccccc1 + ClCl (chlorine) -> CC(CCN(C)C)Cc1ccc(Cl)cc1 + Cl (hydrogen chloride)	chlorination of the aromatic ring	-30.6	-30.1
CC(CCN(C)C)Cc1ccccc1 + O[N+](=O)[O-] (nitric acid) -> CC(CCN(C)C)Cc1ccc([N+](=O)[O-])cc1 + O (water)	nitration of the aromatic ring with nitric acid	-32.3	-30.8
CC(CCN(C)C)Cc1ccccc1 + ClCl (chlorine) -> CC(CCN(C)C)Cc1cccc(Cl)c1 + Cl (hydrogen chloride)	chlorination of the aromatic ring	-30.8	-30.1